**Conformers (computed, gas phase, atoms numbered as in the SMILES, hydrogens last, from a machine-learned potential, ±0.1 kcal/mol)**

C=C[C@@H](C[C@H](C=C)[S@](C)=O)Oc1ccccc1:

| conformer | shape | ΔE (kcal/mol) |
| --- | --- | --- |
| 1 | C1-C2-C3-C4 111°; C2-C3-C4-C5 -65°; C3-C4-C5-C6 -63°; C4-C5-C6-C7 125°; C4-C5-S8-C9 -176° | 0.00 |
| 2 | C1-C2-C3-C4 -114°; C2-C3-C4-C5 -178°; C3-C4-C5-C6 -173°; C4-C5-C6-C7 -44°; C4-C5-S8-C9 174° | 0.06 |
| 3 | C1-C2-C3-C4 125°; C2-C3-C4-C5 -180°; C3-C4-C5-C6 -168°; C4-C5-C6-C7 -9°; C4-C5-S8-C9 53° | 0.63 |
| 4 | C1-C2-C3-C4 1°; C2-C3-C4-C5 -79°; C3-C4-C5-C6 -85°; C4-C5-C6-C7 136°; C4-C5-S8-C9 63° | 0.80 |
| 5 | C1-C2-C3-C4 110°; C2-C3-C4-C5 -167°; C3-C4-C5-C6 -61°; C4-C5-C6-C7 127°; C4-C5-S8-C9 -179° | 1.12 |

C=C[C@H](C[C@H](C=C)Oc1ccccc1)[S@@](C)=O:

| conformer | shape | ΔE (kcal/mol) |
| --- | --- | --- |
| 1 | C1-C2-C3-C4 -113°; C2-C3-C4-C5 60°; C3-C4-C5-C6 177°; C4-C5-C6-C7 106°; C4-C5-O8-C9 -158° | 0.00 |
| 2 | C1-C2-C3-C4 -145°; C2-C3-C4-C5 157°; C3-C4-C5-C6 -66°; C4-C5-C6-C7 111°; C4-C5-O8-C9 -77° | 1.25 |
| 3 | C1-C2-C3-C4 -136°; C2-C3-C4-C5 69°; C3-C4-C5-C6 -175°; C4-C5-C6-C7 -113°; C4-C5-O8-C9 -152° | 1.44 |
| 4 | C1-C2-C3-C4 10°; C2-C3-C4-C5 75°; C3-C4-C5-C6 -179°; C4-C5-C6-C7 108°; C4-C5-O8-C9 -160° | 2.07 |
| 5 | C1-C2-C3-C4 -149°; C2-C3-C4-C5 174°; C3-C4-C5-C6 -63°; C4-C5-C6-C7 103°; C4-C5-O8-C9 -164° | 2.11 |

C=C[C@H](C[C@H](C=C)Oc1ccccc1)[S@](C)=O:

| conformer | shape | ΔE (kcal/mol) |
| --- | --- | --- |
| 1 | C1-C2-C3-C4 -116°; C2-C3-C4-C5 61°; C3-C4-C5-C6 -179°; C4-C5-C6-C7 -117°; C4-C5-O8-C9 -151° | 0.00 |
| 2 | C1-C2-C3-C4 30°; C2-C3-C4-C5 156°; C3-C4-C5-C6 -69°; C4-C5-C6-C7 113°; C4-C5-O8-C9 -78° | 1.14 |
| 3 | C1-C2-C3-C4 5°; C2-C3-C4-C5 79°; C3-C4-C5-C6 -173°; C4-C5-C6-C7 -115°; C4-C5-O8-C9 -153° | 1.54 |
| 4 | C1-C2-C3-C4 -126°; C2-C3-C4-C5 151°; C3-C4-C5-C6 -69°; C4-C5-C6-C7 -4°; C4-C5-O8-C9 -79° | 1.60 |
| 5 | C1-C2-C3-C4 -1°; C2-C3-C4-C5 -179°; C3-C4-C5-C6 -163°; C4-C5-C6-C7 110°; C4-C5-O8-C9 -157° | 2.46 |

C=C[C@@H](C[C@H](C=C)[S@@](C)=O)P(C)C:

| conformer | shape | ΔE (kcal/mol) |
| --- | --- | --- |
| 1 | C1-C2-C3-C4 123°; C2-C3-C4-C5 66°; C3-C4-C5-C6 -89°; C4-C5-C6-C7 133°; C4-C5-S8-C9 -163° | 0.00 |
| 2 | C1-C2-C3-C4 127°; C2-C3-C4-C5 -61°; C3-C4-C5-C6 -65°; C4-C5-C6-C7 -42°; C4-C5-S8-C9 -172° | 0.12 |
| 3 | C1-C2-C3-C4 133°; C2-C3-C4-C5 -72°; C3-C4-C5-C6 68°; C4-C5-C6-C7 121°; C4-C5-S8-C9 -158° | 0.23 |
| 4 | C1-C2-C3-C4 124°; C2-C3-C4-C5 -63°; C3-C4-C5-C6 -61°; C4-C5-C6-C7 124°; C4-C5-S8-C9 -68° | 0.26 |
| 5 | C1-C2-C3-C4 127°; C2-C3-C4-C5 -65°; C3-C4-C5-C6 -68°; C4-C5-C6-C7 124°; C4-C5-S8-C9 -164° | 0.54 |

C=C[C@H](C[C@H](C=C)P(C)C)[S@](C)=O:

| conformer | shape | ΔE (kcal/mol) |
| --- | --- | --- |
| 1 | C1-C2-C3-C4 -127°; C2-C3-C4-C5 155°; C3-C4-C5-C6 -69°; C4-C5-C6-C7 124°; C4-C5-P8-C9 -69° | 0.00 |
| 2 | C1-C2-C3-C4 -121°; C2-C3-C4-C5 -44°; C3-C4-C5-C6 -60°; C4-C5-C6-C7 136°; C4-C5-P8-C9 82° | 0.81 |
| 3 | C1-C2-C3-C4 33°; C2-C3-C4-C5 157°; C3-C4-C5-C6 -70°; C4-C5-C6-C7 121°; C4-C5-P8-C9 -171° | 0.89 |
| 4 | C1-C2-C3-C4 -2°; C2-C3-C4-C5 179°; C3-C4-C5-C6 -60°; C4-C5-C6-C7 123°; C4-C5-P8-C9 -70° | 1.00 |
| 5 | C1-C2-C3-C4 33°; C2-C3-C4-C5 151°; C3-C4-C5-C6 -71°; C4-C5-C6-C7 -10°; C4-C5-P8-C9 44° | 2.12 |

C=C[C@@H](C[C@H](C=C)[S@](C)=O)c1ccc(F)cc1:

| conformer | shape | ΔE (kcal/mol) |
| --- | --- | --- |
| 1 | C1-C2-C3-C4 0°; C2-C3-C4-C5 179°; C3-C4-C5-C6 -176°; C4-C5-C6-C7 119°; C4-C5-S8-C9 180° | 0.00 |
| 2 | C1-C2-C3-C4 -10°; C2-C3-C4-C5 -71°; C3-C4-C5-C6 -84°; C4-C5-C6-C7 139°; C4-C5-S8-C9 64° | 0.30 |
| 3 | C1-C2-C3-C4 116°; C2-C3-C4-C5 -65°; C3-C4-C5-C6 -67°; C4-C5-C6-C7 121°; C4-C5-S8-C9 -179° | 0.53 |
| 4 | C1-C2-C3-C4 116°; C2-C3-C4-C5 -178°; C3-C4-C5-C6 -171°; C4-C5-C6-C7 -8°; C4-C5-S8-C9 51° | 1.20 |
| 5 | C1-C2-C3-C4 112°; C2-C3-C4-C5 -180°; C3-C4-C5-C6 -88°; C4-C5-C6-C7 146°; C4-C5-S8-C9 66° | 1.53 |